## Computed electron affinities of radicals (gas phase, 298.15 K, machine-learned potential, ±0.02 eV)

{"radical": "COC(=O)[CH]CCCCC(N)=O", "anion": "COC(=O)[CH-]CCCCC(N)=O", "electron_affinity_ev": 2.133}
{"radical": "COC(=O)CCCC[CH]C(N)=O", "anion": "COC(=O)CCCC[CH-]C(N)=O", "electron_affinity_ev": 1.655}
{"radical": "COC(=O)CCCCCC([NH])=O", "anion": "COC(=O)CCCCCC([NH-])=O", "electron_affinity_ev": 2.928}
{"radical": "C[Si](C)(C)c1nc([NH])no1", "anion": "C[Si](C)(C)c1nc([NH-])no1", "electron_affinity_ev": 2.182}
{"radical": "O=C1[N]C(=O)C([SiH3])N1", "anion": "O=C1[N-]C(=O)C([SiH3])N1", "electron_affinity_ev": 4.124}
{"radical": "O=C1N[C]([SiH3])C(=O)N1", "anion": "O=c1[nH]c(=O)[c-]([SiH3])[nH]1", "electron_affinity_ev": 2.113}
{"radical": "O=C1[N]C([SiH3])C(=O)N1", "anion": "O=C1[N-]C([SiH3])C(=O)N1", "electron_affinity_ev": 3.201}
{"radical": "C[N]C(=O)C(N)C1CC1", "anion": "C[N-]C(=O)C(N)C1CC1", "electron_affinity_ev": 2.839}
{"radical": "CNC(=O)[C](N)C1CC1", "anion": "CNC(=O)[C-](N)C1CC1", "electron_affinity_ev": 0.787}
{"radical": "CNC(=O)C([NH])C1CC1", "anion": "CNC(=O)C([NH-])C1CC1", "electron_affinity_ev": 1.666}
{"radical": "O=[N+]([O-])C1=N[N]C(F)=C1", "anion": "O=[N+]([O-])c1cc(F)[n-]n1", "electron_affinity_ev": 4.205}
{"radical": "CN(C)c1cc([NH])nc(C=O)n1", "anion": "CN(C)c1cc([NH-])nc(C=O)n1", "electron_affinity_ev": 2.729}
{"radical": "C=CC1CCC[C](C#N)N1", "anion": "C=CC1CCC[C-](C#N)N1", "electron_affinity_ev": 0.911}
{"radical": "C=CC1CCCC(C#N)[N]1", "anion": "C=CC1CCCC(C#N)[N-]1", "electron_affinity_ev": 1.729}
{"radical": "O=C([N]Cc1ccccc1)C(S)CC1CC1", "anion": "O=C([N-]Cc1ccccc1)C(S)CC1CC1", "electron_affinity_ev": 3.275}
{"radical": "O=C(NCc1ccccc1)[C](S)CC1CC1", "anion": "O=C(NCc1ccccc1)[C-](S)CC1CC1", "electron_affinity_ev": 1.881}
{"radical": "O=C(NCc1ccccc1)C([S])CC1CC1", "anion": "O=C(NCc1ccccc1)C([S-])CC1CC1", "electron_affinity_ev": 2.738}